Proton affinities (computed, gas phase, 298.15 K, ±2 kJ/mol)

COCOC(=O)C(N)NC(C)=O:

ion formed: atom; proton affinity (kJ/mol)
- COCOC(=O)C([NH3+])NC(C)=O: N; 935
- COCOC(=O)C(N)NC(C)=[OH+]: O; 931

C#Cc1c[nH]c(C#C)n1:

- C#Cc1c[nH]c(C#C)[nH+]1: N; 939

O=CCNCCO:

- O=CC[NH2+]CCO: N; 944
- O=CCNCC[OH2+]: O; 884

CCC(O)(C#N)CC(C)=O:

- CCC(O)(C#N)CC(C)=[OH+]: O; 833
- CCC(O)(C#[NH+])CC(C)=O: N; 813